## Computed enthalpies of homolysis of CC(=O)NC(=O)CCC(=O)c1ccc(Cl)cc1 (isolated molecules, 298.15 K, from a machine-learned potential, ±3 kJ/mol)

bond,radicals formed,enthalpy of homolysis (kJ/mol)
C-C,[CH3] (methyl radical) + O=[C]NC(=O)CCC(=O)c1ccc(Cl)cc1,380
C-N,C[C]=O (acetyl radical) + [NH]C(=O)CCC(=O)c1ccc(Cl)cc1,419
C-N,CC([NH])=O + O=[C]CCC(=O)c1ccc(Cl)cc1,425
C-C,CC(=O)N[C]=O + [CH2]CC(=O)c1ccc(Cl)cc1,373
C-C,[CH2]C(=O)NC(C)=O + [CH2]C(=O)c1ccc(Cl)cc1,345
C-C,[CH2]CC(=O)NC(C)=O + O=[C]c1ccc(Cl)cc1,361
C-C,CC(=O)NC(=O)CC[C]=O + Clc1cc[c]cc1,419
C-Cl,CC(=O)NC(=O)CCC(=O)c1cc[c]cc1 + [Cl] (chlorine atom),405
C-H,[CH2]C(=O)NC(=O)CCC(=O)c1ccc(Cl)cc1 + [H] (hydrogen atom),409
N-H,CC(=O)[N]C(=O)CCC(=O)c1ccc(Cl)cc1 + [H] (hydrogen atom),473
C-H,CC(=O)NC(=O)[CH]CC(=O)c1ccc(Cl)cc1 + [H] (hydrogen atom),401
C-H,CC(=O)NC(=O)C[CH]C(=O)c1ccc(Cl)cc1 + [H] (hydrogen atom),384
C-H,CC(=O)NC(=O)CCC(=O)c1[c]cc(Cl)cc1 + [H] (hydrogen atom),469
C-H,CC(=O)NC(=O)CCC(=O)c1c[c]c(Cl)cc1 + [H] (hydrogen atom),480